## Proton affinities of [SiH3]CO[SiH3], calculated (isolated molecules, 298.15 K, ±0.4 kcal/mol)

| ion formed | atom | proton affinity (kcal/mol) |
| --- | --- | --- |
| [SiH3]C[OH+][SiH3] | O | 189.1 |